# Effects of one substituent (computed, isolated molecules, 298.15 K, from a machine-learned potential, ±3 kJ/mol)

## Bond dissociation enthalpy

| substituent | molecule | product | bond dissociation enthalpy (kJ/mol) |
| --- | --- | --- | --- |
| aminomethyl | NCCOC(=O)c1cccc(CN)c1 | NCCOC(=O)c1c[c]cc(CN)c1 + [H] | 470.7 |
| cyclopropyl | NCc1cccc(C(=O)OCC2CC2)c1 | NCc1c[c]cc(C(=O)OCC2CC2)c1 + [H] | 470.8 |
| phenyl | NCc1cccc(C(=O)OCc2ccccc2)c1 | NCc1c[c]cc(C(=O)OCc2ccccc2)c1 + [H] | 470.9 |
| vinyl | C=CCOC(=O)c1cccc(CN)c1 | C=CCOC(=O)c1c[c]cc(CN)c1 + [H] | 471.0 |
| dimethylamino | CN(C)COC(=O)c1cccc(CN)c1 | CN(C)COC(=O)c1c[c]cc(CN)c1 + [H] | 471.0 |
| ethyl | CCCOC(=O)c1cccc(CN)c1 | CCCOC(=O)c1c[c]cc(CN)c1 + [H] | 471.0 |
| isopropyl | CC(C)COC(=O)c1cccc(CN)c1 | CC(C)COC(=O)c1c[c]cc(CN)c1 + [H] | 471.1 |
| tert-butyl | CC(C)(C)COC(=O)c1cccc(CN)c1 | CC(C)(C)COC(=O)c1c[c]cc(CN)c1 + [H] | 471.1 |
| methyl | CCOC(=O)c1cccc(CN)c1 | CCOC(=O)c1c[c]cc(CN)c1 + [H] | 471.1 |
| H | COC(=O)c1cccc(CN)c1 | COC(=O)c1c[c]cc(CN)c1 + [H] | 471.3 |
| methoxycarbonyl | COC(=O)COC(=O)c1cccc(CN)c1 | COC(=O)COC(=O)c1c[c]cc(CN)c1 + [H] | 471.5 |
| ethynyl | C#CCOC(=O)c1cccc(CN)c1 | C#CCOC(=O)c1c[c]cc(CN)c1 + [H] | 471.5 |
| methylthio | CSCOC(=O)c1cccc(CN)c1 | CSCOC(=O)c1c[c]cc(CN)c1 + [H] | 471.6 |
| carboxy | NCc1cccc(C(=O)OCC(=O)O)c1 | NCc1c[c]cc(C(=O)OCC(=O)O)c1 + [H] | 471.6 |
| acetyl | CC(=O)COC(=O)c1cccc(CN)c1 | CC(=O)COC(=O)c1c[c]cc(CN)c1 + [H] | 471.7 |
| hydroxymethyl | NCc1cccc(C(=O)OCCO)c1 | NCc1c[c]cc(C(=O)OCCO)c1 + [H] | 471.7 |
| mercapto | NCc1cccc(C(=O)OCS)c1 | NCc1c[c]cc(C(=O)OCS)c1 + [H] | 471.8 |
| acetamido | CC(=O)NCOC(=O)c1cccc(CN)c1 | CC(=O)NCOC(=O)c1c[c]cc(CN)c1 + [H] | 471.8 |
| acetoxy | CC(=O)OCOC(=O)c1cccc(CN)c1 | CC(=O)OCOC(=O)c1c[c]cc(CN)c1 + [H] | 471.8 |
| hydroxy | NCc1cccc(C(=O)OCO)c1 | NCc1c[c]cc(C(=O)OCO)c1 + [H] | 471.8 |
| fluoro | NCc1cccc(C(=O)OCF)c1 | NCc1c[c]cc(C(=O)OCF)c1 + [H] | 472.0 |
| amino | NCOC(=O)c1cccc(CN)c1 | NCOC(=O)c1c[c]cc(CN)c1 + [H] | 472.1 |
| methoxy | COCOC(=O)c1cccc(CN)c1 | COCOC(=O)c1c[c]cc(CN)c1 + [H] | 472.1 |
| chloro | NCc1cccc(C(=O)OCCl)c1 | NCc1c[c]cc(C(=O)OCCl)c1 + [H] | 472.1 |
| formyl | NCc1cccc(C(=O)OCC=O)c1 | NCc1c[c]cc(C(=O)OCC=O)c1 + [H] | 472.2 |
| trifluoromethyl | NCc1cccc(C(=O)OCC(F)(F)F)c1 | NCc1c[c]cc(C(=O)OCC(F)(F)F)c1 + [H] | 472.3 |
| nitro | NCc1cccc(C(=O)OC[N+](=O)[O-])c1 | NCc1c[c]cc(C(=O)OC[N+](=O)[O-])c1 + [H] | 472.3 |
| cyano | N#CCOC(=O)c1cccc(CN)c1 | N#CCOC(=O)c1c[c]cc(CN)c1 + [H] | 472.5 |
| methylsulfonyl | CS(=O)(=O)COC(=O)c1cccc(CN)c1 | CS(=O)(=O)COC(=O)c1c[c]cc(CN)c1 + [H] | 472.7 |
| carbamoyl | NCc1cccc(C(=O)OCC(N)=O)c1 | NCc1c[c]cc(C(=O)OCC(N)=O)c1 + [H] | 472.9 |
| bromo | NCc1cccc(C(=O)OCBr)c1 | NCc1c[c]cc(C(=O)OCBr)c1 + [H] | 472.9 |

## Hydrolysis of the C(=O)-O bond with O

| substituent | molecule | product | reaction enthalpy (kJ/mol) |
| --- | --- | --- | --- |
| propynyl | CC#CCC(C)OC(=O)CCOC | CC#CCC(C)O + COCCC(=O)O | 11.1 |
| methylsulfonyl | COCCC(=O)OC(C)CS(C)(=O)=O | CC(O)CS(C)(=O)=O + COCCC(=O)O | 13.9 |
| difluoromethyl | COCCC(=O)OC(C)CC(F)F | CC(O)CC(F)F + COCCC(=O)O | 15.6 |
| phenyl | COCCC(=O)OC(C)Cc1ccccc1 | CC(O)Cc1ccccc1 + COCCC(=O)O | 16.0 |
| 2-hydroxyethyl | COCCC(=O)OC(C)CCCO | CC(O)CCCO + COCCC(=O)O | 19.0 |
| H | COCCC(=O)OC(C)C | CC(C)O + COCCC(=O)O | 19.5 |
| chloromethyl | COCCC(=O)OC(C)CCCl | CC(O)CCCl + COCCC(=O)O | 20.5 |

## Proton affinity

| substituent | molecule | product | proton affinity (kJ/mol) |
| --- | --- | --- | --- |
| trifluoromethoxy | N#CC(=O)C(=O)OC(F)(F)F | N#CC(=[OH+])C(=O)OC(F)(F)F | 653.6 |
| cyanomethyl | N#CCC(=O)C(=O)C#N | N#CCC(=O)C(=[OH+])C#N | 656.7 |
| H | N#CC(=O)C=O | N#CC(=[OH+])C=O | 662.1 |
| silyl | N#CC(=O)C(=O)[SiH3] | N#CC(=[OH+])C(=O)[SiH3] | 700.4 |
| methylthio | CSC(=O)C(=O)C#N | CSC(=O)C(=[OH+])C#N | 717.9 |
| 2-furyl | N#CC(=O)C(=O)c1ccco1 | N#CC(=[OH+])C(=O)c1ccco1 | 746.4 |